Geometry, calculated (isolated molecules, Å, at the energy minimum)

36
C13H18N2O3
H 2.228 -2.927 -0.529
H 1.131 -0.346 -2.501
C -2.169 2.094 0.373
H 1.359 0.866 -0.418
O -0.967 1.404 0.487
H -3.051 0.821 -1.116
C 1.224 -0.218 -0.354
C 3.522 -0.694 -1.332
C 2.532 -2.311 0.317
H -0.416 -0.061 -1.728
C -4.287 2.514 -0.590
C 2.612 -0.847 -0.123
H -1.539 3.536 1.824
O 0.266 -2.016 -1.766
H 1.930 -2.012 2.365
C -1.030 0.081 0.795
C 1.545 -2.502 1.458
H 3.163 -1.298 -2.165
H -0.013 -2.315 -0.887
C 0.519 -0.631 -1.646
H 0.836 -0.016 1.747
H -5.237 4.284 0.177
O -2.048 -0.514 1.006
N 0.251 -1.944 1.068
H -0.471 -2.150 1.746
H 3.522 -2.644 0.633
H -5.096 2.265 -1.260
N -3.404 4.015 1.064
C -2.322 3.240 1.138
C -3.158 1.712 -0.516
H 3.054 -0.286 0.710
C -4.365 3.645 0.215
C 0.358 -0.506 0.881
H 4.533 -1.025 -1.092
H 3.577 0.345 -1.661
H 1.412 -3.560 1.680
SMILES: C[C@@H]1CCN[C@H](C(=O)Oc2cccnc2)[C@@H]1CO

36
C13H18N2O3
N -0.386 -1.337 5.017
H 0.829 -1.817 -0.637
O 0.688 1.061 1.904
C 1.140 -0.527 -3.061
O -0.114 -0.988 1.396
H 2.434 -2.098 -2.318
C 1.080 0.165 -0.292
H 1.434 1.547 -2.599
C -2.036 -1.319 2.760
O 0.488 3.009 -0.409
C 0.120 -1.137 3.802
H 1.188 -0.982 3.726
C -2.565 -1.530 4.027
N 1.583 -1.141 -0.685
C -1.704 -1.529 5.117
C -0.673 -1.122 2.662
H -0.702 2.372 -3.499
C -0.407 1.339 -3.674
C 2.121 -1.092 -2.042
C -0.539 2.076 -0.700
H 0.021 1.286 -4.675
H 0.299 -1.219 -3.173
C 0.001 0.749 -1.233
H -2.085 -1.693 6.116
H -0.838 0.041 -1.264
C 0.598 0.841 -2.644
H -1.307 0.720 -3.665
H 0.810 2.804 0.474
H -3.623 -1.694 4.167
H 1.622 -0.450 -4.038
H -2.652 -1.312 1.872
H 1.923 0.857 -0.294
H 3.020 -0.471 -2.015
C 0.571 0.152 1.125
H -1.187 2.540 -1.440
H -1.149 1.895 0.189
SMILES: C[C@@H]1CCN[C@H](C(=O)Oc2cccnc2)[C@H]1CO

33
C15H16O2
H 1.222 0.614 1.520
H -1.147 3.843 0.026
C -0.718 -0.687 -0.960
H -1.582 -1.509 2.196
H 0.526 -1.849 -2.262
C 1.607 -4.058 -1.817
C -1.316 -0.566 0.285
H -3.751 -0.340 0.893
C 2.125 3.159 -0.530
C -2.104 0.664 0.651
H -0.187 -3.484 1.631
H 2.983 3.543 -1.063
O 1.005 -3.913 -0.546
O -3.287 0.347 1.376
H 2.140 -5.002 -1.789
H -0.852 0.098 -1.694
C 0.903 3.818 -0.607
C -1.310 1.612 1.551
C -1.116 -1.586 1.222
C 2.237 2.008 0.242
H -2.360 1.200 -0.270
H 0.807 4.718 -1.199
C -0.199 3.324 0.083
H -1.980 2.417 1.854
C -0.099 2.168 0.858
H 0.855 -4.088 -2.608
H 3.184 1.491 0.308
C -0.342 -2.690 0.916
C 1.133 1.516 0.928
C 0.072 -1.791 -1.285
H -1.023 1.064 2.450
C 0.260 -2.795 -0.342
H 2.311 -3.248 -2.017
SMILES: COc1ccc([C@@H](O)Cc2ccccc2)cc1

16
C5H9ClS
C 0.420 0.610 0.891
Cl -0.633 1.956 1.376
C 1.809 0.939 0.334
H 2.643 0.919 1.030
H 0.459 -0.087 1.725
C -2.500 -0.959 -0.200
H 1.996 -1.181 -0.209
H -2.742 -0.289 -1.023
H 1.792 1.888 -0.198
C 0.098 -0.118 -0.424
H 1.986 -0.144 -1.653
C 1.622 -0.252 -0.636
H -2.589 -0.430 0.745
H -0.330 0.584 -1.140
H -3.189 -1.799 -0.210
S -0.842 -1.638 -0.409
SMILES: CS[C@@H]1CC[C@H]1Cl

20
C6H12BrN
H -1.036 0.517 -1.474
C -0.257 1.051 0.446
H 1.100 -0.287 -2.446
C -0.086 0.858 -1.054
H -1.343 2.242 1.700
H -0.182 -1.930 -1.102
C -0.491 -0.284 1.160
C 0.571 -1.315 0.813
C 1.009 -0.157 -1.368
H 0.345 -2.261 1.305
H -2.147 1.778 0.370
Br -2.276 -0.995 0.725
H -0.552 -0.127 2.235
H 1.514 -0.949 1.233
C 0.731 -1.495 -0.692
H 1.539 -2.200 -0.890
H 1.969 0.232 -1.014
H 0.134 1.827 -1.498
N -1.242 2.086 0.705
H 0.699 1.409 0.848
SMILES: N[C@@H]1CCCC[C@@H]1Br